## Electron affinities of radicals, computed (gas phase, 298.15 K, from a machine-learned potential, ±0.03 eV)

radical: anion, electron affinity (eV)
- [NH]C(CO)C(=O)NCc1ccccc1: [NH-]C(CO)C(=O)NCc1ccccc1, 1.943
- N[C](CO)C(=O)NCc1ccccc1: N[C-](CO)C(=O)NCc1ccccc1, 1.354
- NC(CO)C(=O)[N]Cc1ccccc1: NC(CO)C(=O)[N-]Cc1ccccc1, 3.284